Reaction thermochemistry (calculated, gas phase, 298.15 K, from a machine-learned potential, ±0.6 kcal/mol)

reaction: type, reaction enthalpy (kcal/mol), Gibbs energy of reaction (kcal/mol), log10 K
CC(=O)NCC=CCBr + O → CC(=O)O + NCC=CCBr: hydrolysis of the C(=O)-N bond, 5.6, 4.2, -3.0
CC(=O)NCC=CCBr + [H][H] → CC(=O)NCCCCBr: hydrogenation of the C=C bond, -30.5, -21.0, 15.4